**Geometry and vibrations, calculated (isolated molecules, Å, at the energy minimum)**

CC(=O)NC/C=C/S, C5H9NOS:

Harmonic vibrations (cm^-1): 17, 46, 62, 114, 180, 209, 261, 295, 338, 448, 458, 498, 613, 650, 755, 809, 865, 956, 965, 994, 1025, 1059, 1098, 1139, 1252, 1279, 1312, 1330, 1389, 1407, 1474, 1480, 1495, 1548, 1673, 1749, 2706, 3058, 3066, 3122, 3139, 3154, 3158, 3166, 3650
Zero-point energy: 85.0 kcal/mol
Entropy at 298.15 K (vibrations below 60 cm^-1 counted as 60): 418.3 J/(mol K)
Rotational constants (GHz): 4.631, 0.572, 0.567

17
C5H9NOS
H -1.547 -1.661 -2.289
C -0.133 1.335 2.361
C 0.307 -0.766 -1.574
H -1.414 -0.010 -0.787
H 1.055 -0.142 1.443
H 1.153 1.409 -0.574
C 0.200 1.185 -0.098
H -0.769 2.202 2.224
N -0.435 0.169 -0.919
H -0.103 -1.955 -3.280
S 0.045 0.911 4.052
C 0.419 0.726 1.311
H -0.415 2.084 -0.112
H 0.883 -0.115 3.862
C -0.477 -1.854 -2.265
H -0.293 -2.794 -1.748
O 1.524 -0.726 -1.606

CO[C@H]1CCC[C@H]2CC[C@H](C(=O)O[C@@H]3CCC[C@@H](SC)N3)[C@H]21, C17H29NO3S:

Harmonic vibrations (cm^-1): 8, 21, 32, 53, 75, 87, 91, 129, 138, 142, 148, 162, 175, 176, 208, 226, 240, 259, 274, 280, 317, 329, 361, 371, 380, 391, 432, 460, 475, 505, 518, 545, 593, 628, 630, 683, 715, 741, 743, 760, 780, 804, 818, 869, 880, 882, 902, 906, 924, 931, 941, 944, 964, 965, 990, 998, 1003, 1011, 1037, 1050, 1059, 1069, 1071, 1090, 1096, 1107, 1117, 1135, 1144, 1160, 1166, 1171, 1187, 1190, 1202, 1205, 1224, 1227, 1238, 1256, 1263, 1265, 1285, 1297, 1301, 1323, 1328, 1337, 1341, 1347, 1351, 1356, 1362, 1368, 1372, 1381, 1384, 1386, 1392, 1399, 1406, 1416, 1432, 1470, 1476, 1482, 1487, 1491, 1492, 1494, 1496, 1496, 1503, 1504, 1509, 1510, 1518, 1786, 2960, 3003, 3015, 3020, 3021, 3027, 3035, 3043, 3044, 3044, 3046, 3052, 3058, 3066, 3071, 3076, 3080, 3082, 3086, 3091, 3093, 3094, 3103, 3104, 3120, 3133, 3136, 3155, 3477
Zero-point energy: 283.6 kcal/mol
Entropy at 298.15 K (vibrations below 60 cm^-1 counted as 60): 645.7 J/(mol K)
Rotational constants (GHz): 0.525, 0.135, 0.127

51
C17H29NO3S
H -0.013 4.600 -2.995
H -0.729 2.221 -2.863
C -0.757 -1.592 1.736
N 1.767 1.193 -2.342
O -0.045 0.507 -1.064
H 1.072 4.370 -1.636
H 3.224 1.866 -3.630
H -4.511 -2.799 1.650
H 0.967 -3.753 1.550
H 3.644 0.841 -0.468
C 0.033 -3.708 0.989
C 0.737 1.644 -1.426
H -1.405 -1.252 -0.310
H 4.854 0.906 -1.776
H -2.669 -4.480 1.545
C -1.059 -3.091 1.863
C -0.195 2.677 -2.025
H 1.236 -2.588 -0.451
O 1.411 0.034 0.594
H 1.286 3.052 -4.379
H 1.232 2.041 -0.540
C -3.231 -1.067 1.773
H -0.998 1.274 3.839
C 1.736 3.426 -3.454
S 3.655 2.981 -1.571
H -0.973 -3.415 2.904
C -0.673 1.298 2.795
H -0.304 -3.123 -1.098
H 5.161 1.750 -0.247
H -3.970 -0.435 2.265
H 1.317 0.723 -3.123
H -2.507 -3.283 0.276
C 0.410 -0.225 -0.026
H -0.599 2.332 2.469
H -3.525 -2.737 3.099
C 4.393 1.456 -0.958
C 2.576 2.290 -2.862
C 0.187 -2.741 -0.205
C -2.462 -3.424 1.360
O -1.628 0.672 1.960
C -3.518 -2.545 2.021
H 0.311 0.834 2.710
H -1.862 -0.794 3.385
H -0.934 2.979 -1.283
H 0.179 -1.389 2.263
C -1.855 -0.690 2.291
C -0.479 -1.408 0.238
H 2.380 4.265 -3.722
C 0.630 3.872 -2.501
H -0.211 -4.723 0.673
H -3.286 -0.846 0.705

CO[C@H]1CCC[C@H]2CC[C@@H](C(=O)O[C@H]3CCC[C@@H](SC)N3)[C@@H]21, C17H29NO3S:

Harmonic vibrations (cm^-1): 18, 21, 29, 45, 62, 73, 87, 97, 113, 124, 154, 163, 166, 170, 199, 202, 226, 249, 277, 286, 321, 326, 344, 346, 389, 410, 428, 448, 463, 495, 518, 525, 578, 599, 625, 650, 706, 735, 742, 749, 778, 803, 832, 852, 871, 882, 889, 911, 916, 935, 937, 943, 956, 976, 980, 984, 1004, 1009, 1021, 1052, 1074, 1081, 1084, 1095, 1098, 1116, 1135, 1139, 1152, 1168, 1175, 1180, 1185, 1190, 1200, 1206, 1231, 1235, 1244, 1251, 1263, 1271, 1290, 1308, 1310, 1310, 1324, 1329, 1340, 1345, 1348, 1352, 1357, 1371, 1375, 1377, 1385, 1386, 1394, 1406, 1421, 1422, 1435, 1478, 1480, 1482, 1490, 1490, 1492, 1494, 1494, 1501, 1503, 1504, 1507, 1513, 1515, 1771, 2958, 2977, 2996, 3010, 3018, 3023, 3032, 3035, 3044, 3045, 3054, 3054, 3056, 3067, 3067, 3072, 3073, 3080, 3085, 3088, 3094, 3097, 3104, 3114, 3117, 3125, 3127, 3142, 3581
Zero-point energy: 283.2 kcal/mol
Entropy at 298.15 K (vibrations below 60 cm^-1 counted as 60): 657.6 J/(mol K)
Rotational constants (GHz): 0.498, 0.147, 0.125

51
C17H29NO3S
C -3.370 -1.040 -2.338
H -2.840 -2.993 1.736
C 0.380 -0.821 0.338
H -3.627 -0.223 0.789
H -1.627 0.751 -3.827
H -5.367 -1.942 0.364
H -2.464 0.628 -1.295
H -5.023 -0.142 -1.285
C -2.851 -1.909 1.863
C 4.161 1.839 -0.950
C -0.816 0.645 -3.101
O -1.005 -0.467 -2.258
H 0.115 0.485 -3.640
C -1.408 -1.379 2.067
H -4.168 -2.950 -0.438
H -3.501 -1.686 2.708
C -2.040 -1.185 -0.250
C -4.444 -1.914 -0.217
H 4.296 2.873 0.936
H 2.276 -0.567 -1.296
N 3.280 -0.200 0.449
H 2.110 2.325 -0.533
C 3.778 0.811 1.340
S 2.452 1.526 2.418
H 4.163 3.049 3.199
H 2.888 2.759 4.389
C -1.046 -0.622 0.768
O 0.968 0.334 -0.004
H -1.330 -0.720 2.929
H 2.993 -1.052 0.907
H -0.709 -2.200 2.213
C 4.533 1.888 0.533
H 4.145 1.537 4.138
H -5.434 -1.624 -2.125
H -3.044 -2.037 -2.646
H 4.457 0.323 2.038
H -1.224 0.449 0.879
C -2.227 -0.420 -1.536
C 2.670 1.576 -1.096
H 4.429 2.780 -1.430
H 5.607 1.739 0.651
O 0.939 -1.893 0.302
C -3.325 -1.256 0.567
C 3.527 2.287 3.647
H -0.738 1.568 -2.518
H 2.345 1.633 -2.134
H 4.721 1.048 -1.449
C -4.660 -1.146 -1.523
C 2.325 0.204 -0.530
H -3.545 -0.463 -3.248
H -1.728 -2.206 -0.503